Calculated positions (Å), a molecule relaxed and distorted. Atoms in the order of the SMILES, hydrogens last

COC/C=C/C=C/C=C\CO

0.296 eV higher:
25
positions
C -3.078 -1.722 -2.518
O -3.064 -0.521 -3.258
C -2.660 0.586 -2.471
C -1.207 0.535 -2.119
C -0.742 0.529 -0.862
C 0.663 0.478 -0.522
C 1.126 0.467 0.745
C 2.538 0.403 1.059
C 3.092 0.405 2.285
C 2.332 0.361 3.531
O 2.698 -0.663 4.411
H -2.088 -1.967 -2.122
H -3.398 -2.509 -3.194
H -3.782 -1.656 -1.682
H -3.264 0.645 -1.558
H -2.873 1.464 -3.080
H -0.511 0.486 -2.950
H -1.448 0.564 -0.036
H 1.371 0.443 -1.343
H 0.409 0.508 1.556
H 3.204 0.353 0.204
H 4.171 0.346 2.365
H 1.282 0.507 3.441
H 2.663 1.326 4.159
H 2.534 -1.460 3.903

Relaxed:
25
positions
C -3.078 -1.722 -2.518
O -3.064 -0.521 -3.258
C -2.660 0.586 -2.471
C -1.207 0.535 -2.119
C -0.742 0.529 -0.862
C 0.663 0.478 -0.522
C 1.126 0.467 0.745
C 2.538 0.403 1.059
C 3.092 0.405 2.285
C 2.362 0.449 3.588
O 2.698 -0.663 4.411
H -2.088 -1.967 -2.122
H -3.398 -2.509 -3.194
H -3.782 -1.656 -1.682
H -3.264 0.645 -1.558
H -2.873 1.464 -3.080
H -0.511 0.486 -2.950
H -1.448 0.564 -0.036
H 1.371 0.443 -1.343
H 0.409 0.508 1.556
H 3.204 0.353 0.204
H 4.171 0.346 2.365
H 1.282 0.507 3.441
H 2.663 1.326 4.159
H 2.534 -1.460 3.903